Conformers, calculated (isolated molecules, atoms numbered as in the SMILES, hydrogens last, ±0.1 kcal/mol):

**CC(=O)Oc1cccnc1C(F)(F)F**

conformer: shape | relative energy (kcal/mol)
1: C1-C2-O4-C5 174°; C2-O4-C5-C6 77°; N9-C10-C11-F12 115° | 0.00
2: C1-C2-O4-C5 -3°; C2-O4-C5-C6 -83°; N9-C10-C11-F12 124° | 5.30

**CC(=O)Oc1cccnc1CN**

1: C1-C2-O4-C5 -179°; C2-O4-C5-C6 -110°; N9-C10-C11-N12 71°; C10-C11-N12-H21 58° | 0.00
2: C1-C2-O4-C5 -178°; C2-O4-C5-C6 111°; N9-C10-C11-N12 -70°; C10-C11-N12-H21 -59° | 0.05
3: C1-C2-O4-C5 -177°; C2-O4-C5-C6 -111°; N9-C10-C11-N12 -28°; C10-C11-N12-H21 50° | 0.90
4: C1-C2-O4-C5 179°; C2-O4-C5-C6 112°; N9-C10-C11-N12 37°; C10-C11-N12-H21 -46° | 1.49
5: C1-C2-O4-C5 179°; C2-O4-C5-C6 101°; N9-C10-C11-N12 96°; C10-C11-N12-H21 -64° | 2.56

**CC(=O)Oc1cccnc1N(C)C**

1: C1-C2-O4-C5 171°; C2-O4-C5-C6 100°; N9-C10-N11-C12 -11° | 0.00
2: C1-C2-O4-C5 180°; C2-O4-C5-C6 -68°; N9-C10-N11-C12 -6° | 1.26
3: C1-C2-O4-C5 -14°; C2-O4-C5-C6 110°; N9-C10-N11-C12 126° | 1.93

**CC(=O)Oc1cccnc1S**

1: C1-C2-O4-C5 -177°; C2-O4-C5-C6 -61°; N9-C10-S11-H18 3° | 0.00
2: C1-C2-O4-C5 -177°; C2-O4-C5-C6 -66°; N9-C10-S11-H18 3° | 0.04
3: C1-C2-O4-C5 -180°; C2-O4-C5-C6 60°; N9-C10-S11-H18 176° | 1.10
4: C1-C2-O4-C5 1°; C2-O4-C5-C6 93°; N9-C10-S11-H18 -5° | 3.96

18
CC(=O)Oc1cccnc1S conformer 1, 0.00 kcal/mol
C 2.9204 0.6229 -1.4620
C 1.9268 -0.0196 -0.5472
O 2.1618 -0.7635 0.3591
O 0.6589 0.3724 -0.8946
C -0.3915 -0.0690 -0.1093
C -0.6904 -1.4038 0.0689
C -1.8105 -1.7234 0.8277
C -2.5673 -0.6906 1.3603
N -2.2811 0.6034 1.1873
C -1.2056 0.9069 0.4672
S -0.7868 2.5993 0.2225
H 3.9171 0.2859 -1.2030
H 2.6879 0.3674 -2.4935
H 2.8503 1.7044 -1.3655
H -0.0606 -2.1646 -0.3663
H -2.0881 -2.7518 1.0022
H -3.4462 -0.9002 1.9547
H -1.7952 3.0237 0.9914

18
CC(=O)Oc1cccnc1S conformer 2, 0.04 kcal/mol
C 1.1503 2.6706 -1.6058
C 0.7617 1.7763 -0.4717
O 0.7039 2.0682 0.6866
O 0.4758 0.5216 -0.9484
C 0.0447 -0.4217 -0.0315
C 0.8509 -0.9008 0.9796
C 0.3373 -1.8923 1.8074
C -0.9514 -2.3481 1.5728
N -1.7333 -1.8889 0.5910
C -1.2415 -0.9366 -0.1957
S -2.2392 -0.3005 -1.4991
H 1.2899 3.6795 -1.2361
H 0.3800 2.6465 -2.3730
H 2.0734 2.3049 -2.0516
H 1.8453 -0.5023 1.1147
H 0.9236 -2.3009 2.6163
H -1.3862 -3.1175 2.1963
H -3.2852 -1.0578 -1.1517

18
CC(=O)Oc1cccnc1S conformer 3, 1.10 kcal/mol
C -0.5414 -2.0505 2.4160
C -0.7795 -0.9547 1.4251
O -1.7802 -0.3130 1.2965
O 0.3480 -0.7624 0.6664
C 0.3137 0.2269 -0.3037
C 0.0809 1.5510 0.0138
C 0.1180 2.4903 -1.0079
C 0.3935 2.0532 -2.2951
N 0.6341 0.7780 -2.6041
C 0.5937 -0.1243 -1.6268
S 0.9244 -1.7712 -2.1450
H -0.1002 -2.9150 1.9268
H -1.4796 -2.3153 2.8892
H 0.1634 -1.6988 3.1678
H -0.1308 1.8312 1.0348
H -0.0628 3.5355 -0.8090
H 0.4282 2.7517 -3.1204
H 0.8766 -2.3125 -0.9245

18
CC(=O)Oc1cccnc1S conformer 4, 3.96 kcal/mol
C 2.1647 0.3125 0.7505
C 1.5558 -0.7403 1.6305
O 2.0908 -1.2535 2.5645
O 0.2684 -1.1379 1.3261
C -0.3844 -0.5929 0.2408
C -0.3393 -1.2063 -0.9952
C -1.0643 -0.6424 -2.0388
C -1.8021 0.5041 -1.7831
N -1.8637 1.0940 -0.5851
C -1.1713 0.5501 0.4116
S -1.2324 1.2907 2.0064
H 3.1684 0.5072 1.1094
H 2.1958 -0.0175 -0.2860
H 1.5707 1.2245 0.7936
H 0.2502 -2.1033 -1.1240
H -1.0589 -1.0827 -3.0242
H -2.3777 0.9764 -2.5675
H -1.9706 2.3173 1.5705